## Electron affinities of radicals, computed (gas phase, 298.15 K, from a machine-learned potential, ±0.5 kcal/mol)

radical: anion | electron affinity (kcal/mol)
- [O]CC1=CC(=O)OC1=O: O=C1C=C(C[O-])C(=O)O1 | 68.3